## Molecules in contact, calculated (isolated molecules, best geometry found, against the relaxed molecules far apart, machine-learned potential, ±0.4 kJ/mol)

pair	interaction energy (kJ/mol)
uracil, O=c1cc[nH]c(=O)[nH]1 with hydrogen peroxide, OO	-49
cyclopentane, C1CCCC1 with indole, c1ccc2[nH]ccc2c1	-20